**Reaction enthalpies from bond strengths (calculated, isolated molecules, 298.15 K, bond dissociation enthalpies in kJ/mol, ±2 kJ/mol)**

O=CNC(=S)NCF + hydrogen, [H][H] → NCF + O=CNC=S; broken N-C in O=CNC(=S)NCF 395, H-H in hydrogen, [H][H] 435; formed N-H in NCF 435, C-H in O=CNC=S 388; ΔH 830 - 823 = 7 kJ/mol

O=C1CCC(CO)N1 + hydrogen peroxide, OO → OCO + O=C1CCC(O)N1; broken C-C in O=C1CCC(CO)N1 342, O-O in hydrogen peroxide, OO 210; formed C-O in OCO 413, C-O in O=C1CCC(O)N1 392; ΔH 552 - 805 = -253 kJ/mol